## Enthalpies of isomers, computed (gas phase, 298.15 K)

### C9H15NO4 (±0.2 kcal/mol)

| isomer | enthalpy above the lowest of these (kcal/mol) |
| --- | --- |
| CO/C(CCC(C)=O)=N/CCC(=O)O | 0.0 |
| CO/C(CCC(C)=O)=N\CCC(=O)O | 3.7 |

### C11H11F5N2O (±0.3 kcal/mol)

| isomer | enthalpy above the lowest of these (kcal/mol) |
| --- | --- |
| CN[C@@H]1c2cncc(OC(F)(F)F)c2C[C@H]1C(F)F | 0.0 |
| CN[C@@H]1c2cncc(OC(F)(F)F)c2C[C@@H]1C(F)F | 0.4 |

### C15H30N4O3 (±0.3 kcal/mol)

| isomer | enthalpy above the lowest of these (kcal/mol) |
| --- | --- |
| CN[C@@H]1CCC[C@H]1N[C@@H](NO)N1[C@@H](CCC=O)CC[C@H]1OC | 1.1 |
| CN[C@@H]1CCC[C@@H]1N[C@@H](NO)N1[C@H](CCC=O)CC[C@@H]1OC | 0.2 |
| CN[C@@H]1CCC[C@@H]1N[C@H](NO)N1[C@H](CCC=O)CC[C@@H]1OC | 0.2 |
| CN[C@@H]1CCC[C@@H]1N[C@H](NO)N1[C@@H](CCC=O)CC[C@H]1OC | 0.0 |

### C8H8FNO3S (±0.6 kcal/mol)

| isomer | enthalpy above the lowest of these (kcal/mol) |
| --- | --- |
| CC(=O)c1cc(F)cc(S(N)(=O)=O)c1 | 8.6 |
| CS(=O)(=O)c1cc(F)cc(C(N)=O)c1 | 0.0 |

### C6H3F3N2O3 (±0.2 kcal/mol)

| isomer | enthalpy above the lowest of these (kcal/mol) |
| --- | --- |
| N#C[C@@H]1C(=O)NC(=O)[C@H]1OC(F)(F)F | 0.0 |
| N#C[C@@H]1C(=O)NC(=O)[C@@H]1OC(F)(F)F | 1.4 |

### C8H9F3O2 (±0.2 kcal/mol)

| isomer | enthalpy above the lowest of these (kcal/mol) |
| --- | --- |
| C=C[C@@H](O/C=C\C(F)(F)F)[C@@H]1CO1 | 1.5 |
| C=C[C@@H](O/C=C/C(F)(F)F)[C@@H]1CO1 | 0.0 |
| C=C[C@@H](O/C=C\C(F)(F)F)[C@H]1CO1 | 2.0 |
| C=C[C@@H](O/C=C/C(F)(F)F)[C@H]1CO1 | 0.0 |

### C8H13N5O2 (±0.2 kcal/mol)

| isomer | enthalpy above the lowest of these (kcal/mol) |
| --- | --- |
| ON[C@@H]1CCC[C@@H]1/N=C/c1[nH]nnc1O | 0.0 |
| ON[C@@H]1CCC[C@@H]1/N=C\c1[nH]nnc1O | 3.7 |
| ON[C@@H]1CCC[C@H]1/N=C\c1[nH]nnc1O | 1.4 |
| ON[C@@H]1CCC[C@H]1/N=C/c1[nH]nnc1O | 0.4 |

### C10H18O (±0.2 kcal/mol)

| isomer | enthalpy above the lowest of these (kcal/mol) |
| --- | --- |
| C=CC/C=C(\O)CC(C)(C)C | 0.0 |
| C=CC/C=C(/O)CC(C)(C)C | 1.4 |